## Proton affinities of CCCC(=O)N(C)CSC, calculated (gas phase, 298.15 K, ±2 kJ/mol)

ion formed,atom,proton affinity (kJ/mol)
CCCC(=[OH+])N(C)CSC,O,917.2
CCCC(=O)N(C)C[SH+]C,S,867.3